## Deprotonation enthalpies of CC(CF)CS, calculated (isolated molecules, 298.15 K, from a machine-learned potential, ±0.018 eV)

| ion formed | atom | deprotonation enthalpy (eV) |
| --- | --- | --- |
| CC(CF)C[S-] | S | 15.126 |